Computed vibrations (gas phase, harmonic)

**O=C(Nc1cn[nH]n1)[C@@]1(Br)CCC[C@H]2NCCC[C@H]21, C12H18BrN5O**

Frequencies (harmonic, cm-1): 37, 42, 50, 78, 96, 131, 156, 190, 202, 219, 233, 257, 312, 332, 347, 356, 377, 385, 406, 441, 479, 480, 512, 566, 619, 641, 691, 711, 719, 752, 783, 806, 816, 827, 858, 872, 884, 896, 909, 938, 951, 982, 989, 1019, 1025, 1032, 1045, 1066, 1091, 1115, 1119, 1139, 1151, 1159, 1162, 1193, 1207, 1216, 1239, 1251, 1268, 1281, 1303, 1316, 1326, 1339, 1346, 1366, 1371, 1376, 1380, 1390, 1395, 1401, 1418, 1426, 1474, 1488, 1491, 1497, 1502, 1508, 1511, 1514, 1566, 1640, 1754, 2937, 2961, 3028, 3030, 3044, 3052, 3064, 3066, 3086, 3087, 3090, 3097, 3111, 3125, 3264, 3319, 3512, 3694
Zero-point energy: 8.478 eV
Entropy at 298.15 K (vibrations below 60 cm^-1 counted as 60): 544.5 J/(mol K)
Rotational constants (GHz): 0.458, 0.243, 0.197

**O=C(Nc1cn[nH]n1)[C@@]12CC[C@@H]3CCNC[C@]31CCOC2, C14H21N5O2**

Frequencies (harmonic, cm-1): 30, 46, 51, 100, 122, 132, 171, 186, 214, 218, 259, 283, 288, 337, 352, 369, 379, 388, 402, 428, 452, 469, 483, 494, 515, 566, 595, 648, 676, 699, 712, 719, 730, 760, 796, 810, 831, 845, 871, 888, 894, 912, 928, 948, 964, 985, 990, 997, 1010, 1023, 1029, 1043, 1074, 1088, 1099, 1123, 1138, 1145, 1158, 1162, 1174, 1182, 1186, 1206, 1211, 1230, 1252, 1262, 1265, 1280, 1286, 1291, 1316, 1321, 1330, 1344, 1346, 1352, 1358, 1377, 1382, 1389, 1414, 1420, 1425, 1426, 1484, 1488, 1495, 1497, 1503, 1511, 1512, 1516, 1521, 1531, 1545, 1622, 1736, 2943, 2959, 2984, 3022, 3023, 3041, 3047, 3059, 3069, 3083, 3084, 3089, 3097, 3099, 3101, 3123, 3128, 3321, 3520, 3542, 3691
Zero-point energy: 9.859 eV
Entropy at 298.15 K (vibrations below 60 cm^-1 counted as 60): 545.8 J/(mol K)
Rotational constants (GHz): 0.536, 0.222, 0.213